**Conformers, calculated (isolated molecules, atoms numbered as in the SMILES, hydrogens last, machine-learned potential, ±0.4 kJ/mol)**

COc1cccc(C(=O)NCCN)c1:

| conformer | shape | ΔE (kJ/mol) |
| --- | --- | --- |
| 1 | C1-O2-C3-C4 180°; C6-C7-C8-O9 -176°; C7-C8-N10-C11 -179°; C8-N10-C11-C12 -152°; N10-C11-C12-N13 -55° | 0.0 |
| 2 | C1-O2-C3-C4 0°; C6-C7-C8-O9 22°; C7-C8-N10-C11 176°; C8-N10-C11-C12 168°; N10-C11-C12-N13 55° | 2.7 |
| 3 | C1-O2-C3-C4 -179°; C6-C7-C8-O9 159°; C7-C8-N10-C11 -178°; C8-N10-C11-C12 -82°; N10-C11-C12-N13 177° | 6.8 |
| 4 | C1-O2-C3-C4 0°; C6-C7-C8-O9 25°; C7-C8-N10-C11 177°; C8-N10-C11-C12 -78°; N10-C11-C12-N13 -58° | 6.9 |
| 5 | C1-O2-C3-C4 1°; C6-C7-C8-O9 -21°; C7-C8-N10-C11 -179°; C8-N10-C11-C12 -82°; N10-C11-C12-N13 -60° | 7.0 |

COc1cccc(C(=O)NCCO)c1:

| conformer | shape | ΔE (kJ/mol) |
| --- | --- | --- |
| 1 | C1-O2-C3-C4 -1°; C6-C7-C8-O9 24°; C7-C8-N10-C11 173°; C8-N10-C11-C12 67°; N10-C11-C12-O13 -87°; hydrogen bond O13-H···O9 1.86 Å | 0.0 |
| 2 | C1-O2-C3-C4 179°; C6-C7-C8-O9 -26°; C7-C8-N10-C11 176°; C8-N10-C11-C12 69°; N10-C11-C12-O13 -84°; hydrogen bond O13-H···O9 1.86 Å | 1.1 |
| 3 | C1-O2-C3-C4 -179°; C6-C7-C8-O9 161°; C7-C8-N10-C11 -175°; C8-N10-C11-C12 -83°; N10-C11-C12-O13 -60° | 1.8 |
| 4 | C1-O2-C3-C4 -180°; C6-C7-C8-O9 161°; C7-C8-N10-C11 -176°; C8-N10-C11-C12 -164°; N10-C11-C12-O13 -55° | 2.2 |
| 5 | C1-O2-C3-C4 179°; C6-C7-C8-O9 -27°; C7-C8-N10-C11 -173°; C8-N10-C11-C12 81°; N10-C11-C12-O13 62° | 4.2 |

COc1cccc(C(=O)NCF)c1:

| conformer | shape | ΔE (kJ/mol) |
| --- | --- | --- |
| 1 | C1-O2-C3-C4 179°; C6-C7-C8-O9 -156°; C7-C8-N10-C11 -173°; C8-N10-C11-F12 94° | 0.0 |
| 2 | C1-O2-C3-C4 1°; C6-C7-C8-O9 155°; C7-C8-N10-C11 173°; C8-N10-C11-F12 -93° | 3.7 |
| 3 | C1-O2-C3-C4 -180°; C6-C7-C8-O9 140°; C7-C8-N10-C11 -12°; C8-N10-C11-F12 99° | 9.5 |
| 4 | C1-O2-C3-C4 0°; C6-C7-C8-O9 137°; C7-C8-N10-C11 -10°; C8-N10-C11-F12 99° | 12.5 |
| 5 | C1-O2-C3-C4 1°; C6-C7-C8-O9 -39°; C7-C8-N10-C11 -10°; C8-N10-C11-F12 99° | 12.7 |

COc1cccc(C(=O)NCN)c1:

| conformer | shape | ΔE (kJ/mol) |
| --- | --- | --- |
| 1 | C1-O2-C3-C4 -179°; C6-C7-C8-O9 160°; C7-C8-N10-C11 -178°; C8-N10-C11-N12 68°; N10-C11-N12-H23 -61° | 0.0 |
| 2 | C1-O2-C3-C4 -180°; C6-C7-C8-O9 159°; C7-C8-N10-C11 -179°; C8-N10-C11-N12 -70°; N10-C11-N12-H23 -57° | 0.6 |
| 3 | C1-O2-C3-C4 179°; C6-C7-C8-O9 24°; C7-C8-N10-C11 176°; C8-N10-C11-N12 -67°; N10-C11-N12-H23 -58° | 4.3 |
| 4 | C1-O2-C3-C4 -179°; C6-C7-C8-O9 160°; C7-C8-N10-C11 -174°; C8-N10-C11-N12 74°; N10-C11-N12-H23 170° | 4.8 |
| 5 | C1-O2-C3-C4 -180°; C6-C7-C8-O9 -159°; C7-C8-N10-C11 176°; C8-N10-C11-N12 167°; N10-C11-N12-H23 160° | 8.7 |

COc1cccc(C(=O)NCOC(C)=O)c1:

| conformer | shape | ΔE (kJ/mol) |
| --- | --- | --- |
| 1 | C1-O2-C3-C4 178°; C6-C7-C8-O9 -161°; C7-C8-N10-C11 174°; C8-N10-C11-O12 -87°; N10-C11-O12-C13 -68° | 0.0 |
| 2 | C1-O2-C3-C4 -179°; C6-C7-C8-O9 22°; C7-C8-N10-C11 173°; C8-N10-C11-O12 -86°; N10-C11-O12-C13 -67° | 3.4 |
| 3 | C1-O2-C3-C4 0°; C6-C7-C8-O9 -20°; C7-C8-N10-C11 -174°; C8-N10-C11-O12 86°; N10-C11-O12-C13 68° | 3.5 |
| 4 | C1-O2-C3-C4 1°; C6-C7-C8-O9 159°; C7-C8-N10-C11 174°; C8-N10-C11-O12 -94°; N10-C11-O12-C13 -67° | 3.8 |
| 5 | C1-O2-C3-C4 179°; C6-C7-C8-O9 -161°; C7-C8-N10-C11 174°; C8-N10-C11-O12 -83°; N10-C11-O12-C13 179° | 11.8 |

COc1cccc(C(=O)NCS(C)(=O)=O)c1:

| conformer | shape | ΔE (kJ/mol) |
| --- | --- | --- |
| 1 | C1-O2-C3-C4 -179°; C6-C7-C8-O9 157°; C7-C8-N10-C11 174°; C8-N10-C11-S12 -98°; N10-C11-S12-C13 67° | 0.0 |
| 2 | C1-O2-C3-C4 179°; C6-C7-C8-O9 29°; C7-C8-N10-C11 -170°; C8-N10-C11-S12 96°; N10-C11-S12-C13 -70° | 2.6 |
| 3 | C1-O2-C3-C4 -1°; C6-C7-C8-O9 21°; C7-C8-N10-C11 176°; C8-N10-C11-S12 -95°; N10-C11-S12-C13 69° | 2.7 |
| 4 | C1-O2-C3-C4 -2°; C6-C7-C8-O9 161°; C7-C8-N10-C11 -176°; C8-N10-C11-S12 96°; N10-C11-S12-C13 -67° | 2.9 |